**Conformers, computed (isolated molecules, atoms numbered as in the SMILES, hydrogens last, ±0.4 kJ/mol)**

**C=C(/C=C/[S@](C)=O)C1CCC1**

conformer	shape	ΔE (kJ/mol)
1	C1-C2-C3-C4 -178°; C3-C4-S5-C6 118°; C1-C2-C8-C9 -6°	0.0
2	C1-C2-C3-C4 177°; C3-C4-S5-C6 118°; C1-C2-C8-C9 113°	0.2
3	C1-C2-C3-C4 178°; C3-C4-S5-C6 118°; C1-C2-C8-C9 -102°	4.6
4	C1-C2-C3-C4 -179°; C3-C4-S5-C6 118°; C1-C2-C8-C9 3°	4.7
5	C1-C2-C3-C4 -178°; C3-C4-S5-C6 -121°; C1-C2-C8-C9 3°	10.3

**C=C(/C=C/[S@](C)=O)[Si](C)(C)C**

conformer	shape	ΔE (kJ/mol)
1	C1-C2-C3-C4 -180°; C3-C4-S5-C6 118°; C1-C2-Si8-C9 -1°	0.0
2	C1-C2-C3-C4 -177°; C3-C4-S5-C6 -122°; C1-C2-Si8-C9 -1°	4.9
3	C1-C2-C3-C4 -45°; C3-C4-S5-C6 117°; C1-C2-Si8-C9 -118°	5.5
4	C1-C2-C3-C4 44°; C3-C4-S5-C6 118°; C1-C2-Si8-C9 -1°	6.1

**C=C(/C=C\[S@](C)=O)[Si](C)(C)C**

conformer	shape	ΔE (kJ/mol)
1	C1-C2-C3-C4 49°; C3-C4-S5-C6 -117°; C1-C2-Si8-C9 -121°	0.0
2	C1-C2-C3-C4 -51°; C3-C4-S5-C6 -153°; C1-C2-Si8-C9 -2°	0.7
3	C1-C2-C3-C4 -53°; C3-C4-S5-C6 -153°; C1-C2-Si8-C9 -7°	0.7
4	C1-C2-C3-C4 -66°; C3-C4-S5-C6 -132°; C1-C2-Si8-C9 -128°	2.1
5	C1-C2-C3-C4 77°; C3-C4-S5-C6 169°; C1-C2-Si8-C9 79°	6.2

**C=C(/C=C\[S@](C)=O)c1ccc(C(F)(F)F)cc1**

conformer	shape	ΔE (kJ/mol)
1	C1-C2-C3-C4 -47°; C3-C4-S5-C6 -154°; C1-C2-C8-C9 -31°; C10-C11-C12-F13 164°	0.0
2	C1-C2-C3-C4 45°; C3-C4-S5-C6 -117°; C1-C2-C8-C9 -146°; C10-C11-C12-F13 163°	0.1
3	C1-C2-C3-C4 -46°; C3-C4-S5-C6 -155°; C1-C2-C8-C9 -30°; C10-C11-C12-F13 -115°	0.2
4	C1-C2-C3-C4 160°; C3-C4-S5-C6 -86°; C1-C2-C8-C9 -62°; C10-C11-C12-F13 -158°	3.0

**C=C(/C=C/[S@](C)=O)c1ccc(C)cc1**

conformer	shape	ΔE (kJ/mol)
1	C1-C2-C3-C4 170°; C3-C4-S5-C6 118°; C1-C2-C8-C9 126°	0.0
2	C1-C2-C3-C4 -179°; C3-C4-S5-C6 119°; C1-C2-C8-C9 -97°	2.7
3	C1-C2-C3-C4 -179°; C3-C4-S5-C6 118°; C1-C2-C8-C9 85°	2.9
4	C1-C2-C3-C4 -170°; C3-C4-S5-C6 -123°; C1-C2-C8-C9 -129°	6.1
5	C1-C2-C3-C4 -38°; C3-C4-S5-C6 120°; C1-C2-C8-C9 -29°	7.6